Conformers (calculated, gas phase, atoms numbered as in the SMILES, hydrogens last, ±0.1 kcal/mol)

CC(=O)ONCB(O)O:

conformer,shape,energy above the lowest (kcal/mol)
1,C1-C2-O4-N5 177°; C2-O4-N5-C6 -93°; O4-N5-C6-B7 -73°; N5-C6-B7-O8 -18°; C6-B7-O8-H16 3°; hydrogen bond N5-H···O3 2.07 Å,0.00
2,C1-C2-O4-N5 -178°; C2-O4-N5-C6 82°; O4-N5-C6-B7 -129°; N5-C6-B7-O8 48°; C6-B7-O8-H16 6°; hydrogen bond O8-H···O3 1.94 Å,2.00
3,C1-C2-O4-N5 178°; C2-O4-N5-C6 -93°; O4-N5-C6-B7 -73°; N5-C6-B7-O8 -16°; C6-B7-O8-H16 3°; hydrogen bond N5-H···O3 2.07 Å,2.54

CC(=O)ONCC(N)=O:

conformer,shape,energy above the lowest (kcal/mol)
1,C1-C2-O4-N5 -177°; C2-O4-N5-C6 95°; O4-N5-C6-C7 76°; N5-C6-C7-N8 21°; C6-C7-N8-H16 -178°; hydrogen bond N5-H···O3 2.05 Å,0.00
2,C1-C2-O4-N5 178°; C2-O4-N5-C6 124°; O4-N5-C6-C7 -83°; N5-C6-C7-N8 -15°; C6-C7-N8-H16 178°; hydrogen bond N8-H···O3 2.14 Å,0.70
3,C1-C2-O4-N5 -177°; C2-O4-N5-C6 -106°; O4-N5-C6-C7 -168°; N5-C6-C7-N8 19°; C6-C7-N8-H16 3°; hydrogen bond N5-H···O3 2.00 Å,1.64
4,C1-C2-O4-N5 -174°; C2-O4-N5-C6 -121°; O4-N5-C6-C7 63°; N5-C6-C7-N8 21°; C6-C7-N8-H16 -12°; hydrogen bond N5-H···O3 2.03 Å; hydrogen bond N8-H···O3 2.10 Å,1.67
5,C1-C2-O4-N5 178°; C2-O4-N5-C6 139°; O4-N5-C6-C7 -63°; N5-C6-C7-N8 156°; C6-C7-N8-H16 -8°,2.29